# Computed reaction enthalpies from bond strengths (isolated molecules, 298.15 K, bond dissociation enthalpies in kcal/mol, machine-learned potential, ±0.6 kcal/mol)

CC(=O)c1nc(C(=O)O)cs1 + ClCl → CC(=O)c1nc(C(=O)O)c(Cl)s1 + Cl
Broken: C-H in CC(=O)c1nc(C(=O)O)cs1 120.3, Cl-Cl in ClCl 57.8
Formed: C-Cl in CC(=O)c1nc(C(=O)O)c(Cl)s1 97.0, H-Cl in Cl 103.0
ΔH = 178.1 - 200.0 = -21.9 kcal/mol

FC(F)n1cncn1 + ClCl → FC(F)n1ncnc1Cl + Cl
Broken: C-H in FC(F)n1cncn1 119.4, Cl-Cl in ClCl 57.8
Formed: C-Cl in FC(F)n1ncnc1Cl 98.9, H-Cl in Cl 103.0
ΔH = 177.2 - 201.9 = -24.7 kcal/mol

COC(=O)c1cc2cccc(NC(C)=O)c2[nH]1 + Cl → CC(=O)Cl + COC(=O)c1cc2cccc(N)c2[nH]1
Broken: C-N in COC(=O)c1cc2cccc(NC(C)=O)c2[nH]1 79.2, Cl-H in Cl 103.0
Formed: C-Cl in CC(=O)Cl 84.2, N-H in COC(=O)c1cc2cccc(N)c2[nH]1 85.0
ΔH = 182.2 - 169.2 = 13.0 kcal/mol